Distorted molecules: computed positions (Å) and forces (eV/Å, ±0.009); atoms in the order of the SMILES, hydrogens last

# C=C[C@H](S/C=C\C(C)C)[N+](=O)[O-]

Energy above the relaxed shape: 7.631 eV

atom x y z Fx Fy Fz
C1 -0.908 0.107 4.645 -1.030 -3.159 -2.780
C2 -0.867 0.616 3.396 1.404 3.239 -1.611
C3 -0.946 -0.086 2.040 1.078 -4.585 5.172
S4 0.689 -0.100 0.992 -0.879 1.824 4.923
C5 0.200 -1.219 -0.069 -2.108 -1.416 -4.641
C6 0.343 -0.867 -1.403 0.338 -5.157 1.191
C7 1.156 0.140 -1.995 -3.421 6.125 3.284
C8 0.351 0.697 -3.084 0.801 -0.833 -6.118
C9 2.559 0.088 -2.303 -2.383 -9.262 0.608
N10 -2.027 0.405 1.256 0.844 -16.152 2.624
O11 -2.786 -0.361 0.753 -2.587 -6.011 -0.536
O12 -2.109 1.410 0.975 0.370 23.417 -3.962
H13 -1.136 -1.160 4.581 0.735 3.872 1.115
H14 -0.875 0.812 5.466 0.057 -0.772 0.352
H15 -0.644 1.728 3.145 -0.515 -1.570 1.283
H16 -1.369 -1.152 2.564 1.557 1.923 -2.600
H17 -0.501 -2.072 0.126 0.998 0.925 0.298
H18 0.006 -1.704 -2.073 0.100 0.973 0.233
H19 0.878 1.128 -0.987 1.205 -2.162 -2.495
H20 -0.670 0.913 -2.998 -1.324 0.309 1.035
H21 0.294 -0.036 -4.124 0.415 1.193 2.777
H22 0.832 1.548 -3.581 -0.079 0.174 0.486
H23 3.097 -0.325 -1.510 0.941 -0.409 1.714
H24 2.514 -0.935 -2.979 0.809 2.447 0.661
H25 3.103 0.772 -2.689 2.672 5.065 -3.015

# O=[N+]([O-])[SiH2]OCc1ccc(F)cc1

Energy above the relaxed shape: 0.380 eV

atom x y z Fx Fy Fz
O1 -1.644 -1.566 -3.202 -0.002 -0.001 -0.007
N2 -1.301 -1.771 -2.038 0.011 -0.001 0.011
O3 -2.077 -2.042 -1.122 -0.007 0.011 0.012
Si4 0.515 -1.611 -1.731 0.008 0.006 0.003
O5 0.851 -2.099 -0.237 -0.002 -0.002 -0.008
C6 0.354 -1.558 1.000 -0.005 0.021 -0.024
C7 0.217 -0.066 0.949 0.116 0.117 0.020
C8 -1.024 0.525 0.722 5.228 3.730 0.588
C9 -1.146 1.907 0.613 0.134 0.009 0.027
C10 -0.005 2.677 0.735 -0.023 0.026 -0.008
F11 -0.110 4.010 0.633 0.007 -0.009 0.001
C12 1.245 2.126 0.963 -0.008 -0.003 0.000
C13 1.346 0.746 1.071 -0.008 -0.034 0.001
H14 1.136 -2.542 -2.666 0.005 -0.007 -0.003
H15 0.760 -0.197 -2.022 -0.003 0.002 0.000
H16 1.071 -1.858 1.761 0.000 -0.003 0.005
H17 -0.606 -2.025 1.207 -0.018 -0.020 0.008
H18 -1.797 -0.025 0.632 -5.412 -3.843 -0.620
H19 -2.099 2.382 0.439 -0.024 0.002 -0.006
H20 2.105 2.771 1.056 -0.002 -0.001 0.002
H21 2.313 0.294 1.250 0.005 0.002 0.001